Computed electron affinities of radicals (isolated molecules, 298.15 K, ±0.6 kcal/mol)

{"radical": "N#C[CH]C=Cc1cccc(C(N)=O)c1", "anion": "N#C[CH-]C=Cc1cccc(C(N)=O)c1", "electron_affinity_kcal_per_mol": 51.1}
{"radical": "N#CCC=Cc1cccc(C([NH])=O)c1", "anion": "N#CCC=Cc1cccc(C([NH-])=O)c1", "electron_affinity_kcal_per_mol": 75.1}
{"radical": "N#C[CH]c1cccc(C=COc2ccccc2)c1", "anion": "N#C[CH-]c1cccc(C=COc2ccccc2)c1", "electron_affinity_kcal_per_mol": 47.9}
{"radical": "N#Cc1cccc(C=C[CH]C(=O)O)c1", "anion": "N#Cc1cccc(C=C[CH-]C(=O)O)c1", "electron_affinity_kcal_per_mol": 56.3}
{"radical": "N#Cc1cccc(C=CCC([O])=O)c1", "anion": "N#Cc1cccc(C=CCC(=O)[O-])c1", "electron_affinity_kcal_per_mol": 91.0}
{"radical": "[NH]C(=O)C=Cc1ccccc1", "anion": "[NH-]C(=O)C=Cc1ccccc1", "electron_affinity_kcal_per_mol": 69.9}
{"radical": "[NH]C(=O)c1cccc(C=CCCO)c1", "anion": "[NH-]C(=O)c1cccc(C=CCCO)c1", "electron_affinity_kcal_per_mol": 73.3}
{"radical": "NC(=O)c1cccc(C=CCC[O])c1", "anion": "NC(=O)c1cccc(C=CCC[O-])c1", "electron_affinity_kcal_per_mol": 71.2}